Conformers, computed (isolated molecules, atoms numbered as in the SMILES, hydrogens last, ±0.4 kJ/mol)

c1nnoc1CC[C@@H]1CCCO1

{"conformer": "1", "shape": "O4-C5-C6-C7 64°; C5-C6-C7-C8 61°; C6-C7-C8-C9 175°", "relative_energy_kj_per_mol": 0.00}
{"conformer": "2", "shape": "O4-C5-C6-C7 64°; C5-C6-C7-C8 60°; C6-C7-C8-C9 171°", "relative_energy_kj_per_mol": 0.38}
{"conformer": "3", "shape": "O4-C5-C6-C7 -64°; C5-C6-C7-C8 -179°; C6-C7-C8-C9 177°", "relative_energy_kj_per_mol": 2.06}
{"conformer": "4", "shape": "O4-C5-C6-C7 -62°; C5-C6-C7-C8 -178°; C6-C7-C8-C9 174°", "relative_energy_kj_per_mol": 2.39}
{"conformer": "5", "shape": "O4-C5-C6-C7 -64°; C5-C6-C7-C8 -62°; C6-C7-C8-C9 79°", "relative_energy_kj_per_mol": 4.09}

CCc1cc2ccc(CN)cc2o1

{"conformer": "1", "shape": "C1-C2-C3-C4 1°; C7-C8-C9-N10 85°; C8-C9-N10-H24 57°", "relative_energy_kj_per_mol": 0.00}
{"conformer": "2", "shape": "C1-C2-C3-C4 2°; C7-C8-C9-N10 148°; C8-C9-N10-H24 176°", "relative_energy_kj_per_mol": 0.24}
{"conformer": "3", "shape": "C1-C2-C3-C4 -115°; C7-C8-C9-N10 -82°; C8-C9-N10-H24 -56°", "relative_energy_kj_per_mol": 0.47}
{"conformer": "4", "shape": "C1-C2-C3-C4 -116°; C7-C8-C9-N10 89°; C8-C9-N10-H24 -58°", "relative_energy_kj_per_mol": 0.55}
{"conformer": "5", "shape": "C1-C2-C3-C4 -120°; C7-C8-C9-N10 -52°; C8-C9-N10-H24 179°", "relative_energy_kj_per_mol": 1.28}